Electron affinities of radicals (computed, gas phase, 298.15 K, ±0.4 kcal/mol)

radical	anion	electron affinity (kcal/mol)
[C]#CCC	[C-]#CCC	64.8
[C]#CCCC#N	[C-]#CCCC#N	77.4
C#CC[CH]C#N	C#CC[CH-]C#N	37.4
[C]#CCCC(C)=O	[C-]#CCCC(C)=O	73.1
C#CC[CH]C(C)=O	C#CC[CH-]C(C)=O	44.5
C#CCCC([CH2])=O	C#CCCC([CH2-])=O	46.9
[C]#CCCC(C)C	[C-]#CCCC(C)C	67.1
[C]#CCCCBr	[C-]#CCCCBr	72.3